## Isomers, calculated (isolated molecules, 298.15 K)

### C5H8O2 (±0.014 eV)

isomer: enthalpy above the lowest of these (eV)
- O/C=C\C[C@@H]1CO1: 2.116
- O[C@@H]1[C@@H]2CCO[C@H]12: 1.967
- O=C[C@@H]1C[C@H]1CO: 1.586
- CC(=C=O)CCO: 1.406
- C/C=C(\O)CC=O: 1.069
- C/C=C/C(=O)CO: 0.977
- CC(=O)[C@@H](C)C=O: 0.626
- C[C@@H]1COC(=O)C1: 0.000

### C10H11NO3 (±0.01 eV)

- N/C(O)=C\C(=O)COc1ccccc1: 0.233
- N/C(O)=C/C(=O)COc1ccccc1: 0.000

### C10H14OSi (±0.01 eV)

- Cc1ccc(/C=C(/O)C[SiH3])cc1: 0.068
- Cc1ccc(/C=C(\O)C[SiH3])cc1: 0.000

### C11H16ClN3O3 (±0.03 eV)

- COc1c(Cl)c(/C=N/O)c(NO)c(C)c1N(C)C: 2.255
- C=C[C@@H]1CC[C@@]2(Cl)O[C@H](/C=N/O)NC[C@@]12C(N)=O: 0.000